Geometry of C=CCC[P@@H][S@@](C)=O, C5H11OPS (calculated, gas phase, Å, at the energy minimum):

Rotational constants (GHz): 2.958, 0.695, 0.676

19
C5H11OPS
H -0.9888 -0.9402 1.0415
C -3.2183 0.2743 -0.8782
H -4.0967 0.5239 -0.3013
S 1.3949 -0.7337 2.1018
C 0.3863 0.3349 -0.5594
O 1.3372 0.7359 2.3313
H 1.2913 0.2581 -1.1633
C 2.9897 -1.0582 1.3222
H 3.7462 -0.8210 2.0661
C -0.8120 0.6372 -1.4700
H -0.5537 1.5150 -2.0678
H 3.0435 -2.1090 1.0438
C -2.0666 0.9201 -0.7045
H 0.5339 1.1340 0.1717
H -2.0042 1.7087 0.0388
H -0.9834 -0.1845 -2.1682
H 3.1110 -0.4142 0.4536
P 0.1990 -1.2604 0.3488
H -3.3095 -0.5210 -1.6069